**Computed isomers of C8H11F3O (isolated molecules, 298.15 K, ±0.9 kJ/mol)**

| isomer | ΔH relative to the lowest isomer listed (kJ/mol) |
| --- | --- |
| CCC/C=C\C(=O)CC(F)(F)F | 8.3 |
| CCC/C=C/C(=O)CC(F)(F)F | 0.0 |